Calculated conformers (isolated molecules, atoms numbered as in the SMILES, hydrogens last, from a machine-learned potential, ±0.004 eV):

NS(=O)(=O)[C@H]1CC[C@H]2CS[C@@H]2C1:

conformer,shape,energy above the lowest (eV)
1,H13-N1-S2-O3 -131°; N1-S2-C5-C6 64°; S2 on C5 axial; C9 on C8 equatorial; S10 on C11 equatorial,0.000
2,H13-N1-S2-O3 -128°; N1-S2-C5-C6 172°; S2 on C5 axial; C9 on C8 equatorial; S10 on C11 equatorial,0.001
3,H13-N1-S2-O3 -2°; N1-S2-C5-C6 -61°; S2 on C5 axial; C9 on C8 equatorial; S10 on C11 equatorial,0.068
4,H13-N1-S2-O3 128°; N1-S2-C5-C6 179°,0.113
5,H13-N1-S2-O3 128°; N1-S2-C5-C6 63°,0.124

NS(=O)(=O)[C@H]1CC[C@@H]2CS[C@H]2C1:

conformer,shape,energy above the lowest (eV)
1,H13-N1-S2-O3 131°; N1-S2-C5-C6 -65°; S2 on C5 equatorial; C9 on C8 equatorial; S10 on C11 equatorial,0.000
2,H13-N1-S2-O3 -130°; N1-S2-C5-C6 174°; S2 on C5 equatorial; C9 on C8 equatorial; S10 on C11 equatorial,0.005
3,H13-N1-S2-O3 -3°; N1-S2-C5-C6 61°; S2 on C5 equatorial; C9 on C8 equatorial; S10 on C11 equatorial,0.011
4,H13-N1-S2-O3 -127°; N1-S2-C5-C6 172°,0.211
5,H13-N1-S2-O3 -4°; N1-S2-C5-C6 -68°,0.268

NS(=O)(=O)[C@H]1CC[C@@H]2CS[C@@H]2C1:

conformer,shape,energy above the lowest (eV)
1,H13-N1-S2-O3 6°; N1-S2-C5-C6 176°,0.000
2,H13-N1-S2-O3 127°; N1-S2-C5-C6 63°,0.004
3,H13-N1-S2-O3 -2°; N1-S2-C5-C6 63°,0.066
4,H13-N1-S2-O3 128°; N1-S2-C5-C6 -60°,0.081
5,H13-N1-S2-O3 -126°; N1-S2-C5-C6 172°,0.111

NS(=O)(=O)[C@H]1CC[C@@H]2N(COc3cncnc3CCO)CC[C@@]12Cl:

conformer,shape,energy above the lowest (eV)
1,H25-N1-S2-O3 -133°; N1-S2-C5-C6 -175°; C8-N9-C10-O11 73°; N9-C10-O11-C12 -76°; C10-O11-C12-C13 -49°; hydrogen bond N1-H···O20 1.98 Å; hydrogen bond O20-H···O4 2.13 Å,0.000
2,H25-N1-S2-O3 129°; N1-S2-C5-C6 -175°; C8-N9-C10-O11 59°; N9-C10-O11-C12 174°; C10-O11-C12-C13 -5°; hydrogen bond N1-H···O20 2.03 Å,0.173
3,H25-N1-S2-O3 -5°; N1-S2-C5-C6 60°; C8-N9-C10-O11 59°; N9-C10-O11-C12 -166°; C10-O11-C12-C13 -16°; hydrogen bond O20-H···N16 2.11 Å,0.207
4,H25-N1-S2-O3 -132°; N1-S2-C5-C6 61°; C8-N9-C10-O11 -65°; N9-C10-O11-C12 -67°; C10-O11-C12-C13 -2°; hydrogen bond O20-H···N16 2.11 Å,0.260
5,H25-N1-S2-O3 4°; N1-S2-C5-C6 174°; C8-N9-C10-O11 -66°; N9-C10-O11-C12 -69°; C10-O11-C12-C13 0°; hydrogen bond O20-H···N16 2.10 Å,0.288